# Reaction enthalpies from bond strengths, calculated (gas phase, 298.15 K, bond dissociation enthalpies in kcal/mol, machine-learned potential, ±0.5 kcal/mol)

O=CCOC(=O)CCO + water (O) -> O=CCOC(=O)CC(O)O + hydrogen ([H][H]): ΔH 10.5 kcal/mol
  broken: C-H in O=CCOC(=O)CCO 96.0, O-H in water (O) 118.6
  formed: C-O in O=CCOC(=O)CC(O)O 100.0, H-H in hydrogen ([H][H]) 104.1